Computed conformers of CC[C@]12OCC[C@H]1[C@@H]([N+](=O)[O-])C[C@@H](C[C@@H]1CCCN1)[C@H]2SC (gas phase, atoms numbered as in the SMILES, hydrogens last, machine-learned potential, ±0.1 kcal/mol)

conformer: shape | relative energy (kcal/mol)
1: C1-C2-C3-O4 -57°; C7-C8-N9-O10 107°; C12-C13-C14-C15 179°; C13-C14-C15-C16 173°; C13-C20-S21-C22 -148°; C2 on C3 axial; O4 on C3 equatorial; C6 on C7 axial; N9 on C8 equatorial; C14 on C13 equatorial; S21 on C20 axial | 0.00
2: C1-C2-C3-O4 -175°; C7-C8-N9-O10 108°; C12-C13-C14-C15 178°; C13-C14-C15-C16 175°; C13-C20-S21-C22 -150°; C2 on C3 axial; O4 on C3 equatorial; C6 on C7 axial; N9 on C8 equatorial; C14 on C13 equatorial; S21 on C20 axial | 1.23
3: C1-C2-C3-O4 63°; C7-C8-N9-O10 104°; C12-C13-C14-C15 -81°; C13-C14-C15-C16 -172°; C13-C20-S21-C22 -148°; C2 on C3 axial; O4 on C3 equatorial; C6 on C7 axial; N9 on C8 equatorial; C14 on C13 equatorial; S21 on C20 axial | 1.28
4: C1-C2-C3-O4 -61°; C7-C8-N9-O10 106°; C12-C13-C14-C15 -77°; C13-C14-C15-C16 -65°; C13-C20-S21-C22 -149°; C2 on C3 axial; O4 on C3 equatorial; C6 on C7 axial; N9 on C8 equatorial; C14 on C13 equatorial; S21 on C20 axial | 2.03
5: C1-C2-C3-O4 -56°; C7-C8-N9-O10 -72°; C12-C13-C14-C15 -143°; C13-C14-C15-C16 72°; C13-C20-S21-C22 -145°; C2 on C3 axial; O4 on C3 equatorial; C6 on C7 axial; N9 on C8 equatorial; C14 on C13 equatorial; S21 on C20 axial | 3.64